# Bond strengths, computed (isolated molecules, 298.15 K, some bonds left out, machine-learned potential, ±0.5 kcal/mol)

## C#Cc1ccc(C#N)[nH]1

bond: radicals formed | bond dissociation enthalpy (kcal/mol)
- C-C: [C]#C + N#Cc1cc[c][nH]1 | 147.3
- C-C: C#Cc1cc[c][nH]1 + [C]#N | 140.4
- C-H: [C]#Cc1ccc(C#N)[nH]1 + [H] | 125.9
- C-H: C#Cc1[c]cc(C#N)[nH]1 + [H] | 120.8
- C-H: C#Cc1c[c]c(C#N)[nH]1 + [H] | 120.8
- N-H: C#CC1=CC=C(C#N)[N]1 + [H] | 94.1

## C#Cc1ccc(C(N)=O)[nH]1

- C-C: [C]#C + NC(=O)c1cc[c][nH]1 | 147.2
- C-C: C#Cc1cc[c][nH]1 + N[C]=O | 112.0
- C-N: C#Cc1ccc([C]=O)[nH]1 + [NH2] | 99.9
- C-H: [C]#Cc1ccc(C(N)=O)[nH]1 + [H] | 124.4
- C-H: C#Cc1c[c]c(C(N)=O)[nH]1 + [H] | 118.9
- N-H: C#CC1=CC=C(C(N)=O)[N]1 + [H] | 92.5

## C#Cc1ccc(C2CC2)[nH]1

- C-C: [C]#C + [c]1ccc(C2CC2)[nH]1 | 148.0
- C-C: C#Cc1cc[c][nH]1 + [CH]1CC1 | 120.3
- C-H: [C]#Cc1ccc(C2CC2)[nH]1 + [H] | 119.0
- C-H: C#Cc1[c]cc(C2CC2)[nH]1 + [H] | 119.9
- C-H: C#Cc1c[c]c(C2CC2)[nH]1 + [H] | 119.5
- C-H: C#Cc1ccc([C]2CC2)[nH]1 + [H] | 95.2
- C-H: C#Cc1ccc(C2[CH]C2)[nH]1 + [H] | 108.6
- N-H: C#CC1=CC=C(C2CC2)[N]1 + [H] | 86.8

## C#Cc1ccc(C=O)[nH]1

- C-C: [C]#C + O=Cc1cc[c][nH]1 | 146.8
- C-C: C#Cc1cc[c][nH]1 + [CH]=O | 110.0
- C-H: [C]#Cc1ccc(C=O)[nH]1 + [H] | 125.7
- C-H: C#Cc1[c]cc(C=O)[nH]1 + [H] | 120.4
- C-H: C#Cc1c[c]c(C=O)[nH]1 + [H] | 119.9
- C-H: C#Cc1ccc([C]=O)[nH]1 + [H] | 92.3
- N-H: C#CC1=CC=C(C=O)[N]1 + [H] | 96.4

## C#Cc1ccc(Cl)[nH]1

- C-C: [C]#C + Clc1cc[c][nH]1 | 147.9
- C-Cl: C#Cc1cc[c][nH]1 + [Cl] | 101.3
- C-H: [C]#Cc1ccc(Cl)[nH]1 + [H] | 121.7
- C-H: C#Cc1[c]cc(Cl)[nH]1 + [H] | 120.2
- C-H: C#Cc1c[c]c(Cl)[nH]1 + [H] | 121.0
- N-H: C#CC1=CC=C(Cl)[N]1 + [H] | 87.8

## C#Cc1ccc(NC(C)=O)[nH]1

- C-C: [C]#C + CC(=O)Nc1cc[c][nH]1 | 148.4
- C-N: C#Cc1cc[c][nH]1 + CC([NH])=O | 118.9
- C-N: C#Cc1ccc([NH])[nH]1 + C[C]=O | 74.1
- C-C: C#Cc1ccc(N[C]=O)[nH]1 + [CH3] | 90.7
- C-H: [C]#Cc1ccc(NC(C)=O)[nH]1 + [H] | 118.8
- C-H: C#Cc1[c]cc(NC(C)=O)[nH]1 + [H] | 120.2
- C-H: C#Cc1c[c]c(NC(C)=O)[nH]1 + [H] | 120.2
- N-H: C#Cc1ccc([N]C(C)=O)[nH]1 + [H] | 82.0
- C-H: C#Cc1ccc(NC([CH2])=O)[nH]1 + [H] | 97.3
- N-H: C#CC1=CC=C(NC(C)=O)[N]1 + [H] | 84.1